Conformers (computed, gas phase, atoms numbered as in the SMILES, hydrogens last, from a machine-learned potential, ±0.1 kcal/mol)

C=CC/C=C/C(=C)[Si](C)(C)C:

{"conformer": "1", "shape": "C1-C2-C3-C4 10°; C2-C3-C4-C5 -117°; C4-C5-C6-C7 179°; C5-C6-Si8-C9 -178°", "delta_e_kcal_per_mol": 0.00}
{"conformer": "2", "shape": "C1-C2-C3-C4 117°; C2-C3-C4-C5 120°; C4-C5-C6-C7 -179°; C5-C6-Si8-C9 179°", "delta_e_kcal_per_mol": 0.04}
{"conformer": "3", "shape": "C1-C2-C3-C4 117°; C2-C3-C4-C5 -13°; C4-C5-C6-C7 179°; C5-C6-Si8-C9 -61°", "delta_e_kcal_per_mol": 0.50}
{"conformer": "4", "shape": "C1-C2-C3-C4 -120°; C2-C3-C4-C5 122°; C4-C5-C6-C7 -178°; C5-C6-Si8-C9 -62°", "delta_e_kcal_per_mol": 0.62}

CC(=O)O[C@H]1NC(=O)[C@H]1c1ccc(C)cc1:

{"conformer": "1", "shape": "C1-C2-O4-C5 173°; C2-O4-C5-N6 177°; C7-C9-C10-C11 -169°", "delta_e_kcal_per_mol": 0.00}
{"conformer": "2", "shape": "C1-C2-O4-C5 173°; C2-O4-C5-N6 -179°; C7-C9-C10-C11 -155°", "delta_e_kcal_per_mol": 0.12}
{"conformer": "3", "shape": "C1-C2-O4-C5 -180°; C2-O4-C5-N6 68°; C7-C9-C10-C11 26°", "delta_e_kcal_per_mol": 0.27}
{"conformer": "4", "shape": "C1-C2-O4-C5 -180°; C2-O4-C5-N6 69°; C7-C9-C10-C11 -170°", "delta_e_kcal_per_mol": 0.29}

CC(=O)O[C@H]1NC(=O)[C@@H]1c1ccc(C)cc1:

{"conformer": "1", "shape": "C1-C2-O4-C5 178°; C2-O4-C5-N6 69°; C7-C9-C10-C11 -9°", "delta_e_kcal_per_mol": 0.00}
{"conformer": "2", "shape": "C1-C2-O4-C5 -180°; C2-O4-C5-N6 69°; C7-C9-C10-C11 -160°", "delta_e_kcal_per_mol": 0.03}
{"conformer": "3", "shape": "C1-C2-O4-C5 -178°; C2-O4-C5-N6 176°; C7-C9-C10-C11 -149°", "delta_e_kcal_per_mol": 1.16}
{"conformer": "4", "shape": "C1-C2-O4-C5 -180°; C2-O4-C5-N6 177°; C7-C9-C10-C11 -150°", "delta_e_kcal_per_mol": 1.16}
{"conformer": "5", "shape": "C1-C2-O4-C5 -178°; C2-O4-C5-N6 -178°; C7-C9-C10-C11 2°", "delta_e_kcal_per_mol": 1.34}

C=Cc1nc(S)cs1:

{"conformer": "1", "shape": "C1-C2-C3-N4 -180°; N4-C5-S6-H12 -1°", "delta_e_kcal_per_mol": 0.00}
{"conformer": "2", "shape": "C1-C2-C3-N4 0°; N4-C5-S6-H12 -3°", "delta_e_kcal_per_mol": 0.19}
{"conformer": "3", "shape": "C1-C2-C3-N4 180°; N4-C5-S6-H12 178°", "delta_e_kcal_per_mol": 0.53}

O=C(O)[C@H]1CC[C@H](NCc2ccc3nnncc3c2)C1:

{"conformer": "1", "shape": "O1-C2-O3-H21 1°; O1-C2-C4-C5 -110°; C6-C7-N8-C9 175°; C7-N8-C9-C10 -60°; N8-C9-C10-C11 -88°", "delta_e_kcal_per_mol": 0.00}
{"conformer": "2", "shape": "O1-C2-O3-H21 1°; O1-C2-C4-C5 -90°; C6-C7-N8-C9 78°; C7-N8-C9-C10 180°; N8-C9-C10-C11 56°", "delta_e_kcal_per_mol": 0.89}
{"conformer": "3", "shape": "O1-C2-O3-H21 1°; O1-C2-C4-C5 -101°; C6-C7-N8-C9 72°; C7-N8-C9-C10 180°; N8-C9-C10-C11 53°", "delta_e_kcal_per_mol": 1.34}
{"conformer": "4", "shape": "O1-C2-O3-H21 0°; O1-C2-C4-C5 -100°; C6-C7-N8-C9 171°; C7-N8-C9-C10 86°; N8-C9-C10-C11 -142°", "delta_e_kcal_per_mol": 1.48}
{"conformer": "5", "shape": "O1-C2-O3-H21 1°; O1-C2-C4-C5 -100°; C6-C7-N8-C9 64°; C7-N8-C9-C10 69°; N8-C9-C10-C11 50°", "delta_e_kcal_per_mol": 1.64}

CC/C(O)=C/c1ccc(C)cc1:

{"conformer": "1", "shape": "C1-C2-C3-O4 -62°; C2-C3-O4-H18 -174°; C3-C5-C6-C7 -138°", "delta_e_kcal_per_mol": 0.00}
{"conformer": "2", "shape": "C1-C2-C3-O4 -179°; C2-C3-O4-H18 -173°; C3-C5-C6-C7 -138°", "delta_e_kcal_per_mol": 0.13}
{"conformer": "3", "shape": "C1-C2-C3-O4 -180°; C2-C3-O4-H18 0°; C3-C5-C6-C7 0°", "delta_e_kcal_per_mol": 1.78}
{"conformer": "4", "shape": "C1-C2-C3-O4 64°; C2-C3-O4-H18 0°; C3-C5-C6-C7 0°", "delta_e_kcal_per_mol": 1.88}